**Computed acidities (gas phase, 298.15 K, ±2 kJ/mol)**

CC(=O)N=COC(F)(F)F:

ion formed: atom | deprotonation enthalpy (kJ/mol)
- [CH2-]C(=O)N=COC(F)(F)F: C | 1477.9

COC(=O)CC(N)CC(C)C:

- COC(=O)[CH-]C(N)CC(C)C: C | 1532.2
- COC(=O)CC([NH-])CC(C)C: N | 1619.3